Computed bond dissociation enthalpy by substituent (isolated molecules, 298.15 K, machine-learned potential, ±0.02 eV):

substituent: molecule | product | bond dissociation enthalpy (eV)
carbamoyl: CS(=O)(=O)c1ccc(C(N)=O)cc1 | CS(=O)(=O)c1[c]cc(C(N)=O)cc1 + [H] | 4.963
acetamido: CC(=O)Nc1ccc(S(C)(=O)=O)cc1 | CC(=O)Nc1c[c]c(S(C)(=O)=O)cc1 + [H] | 4.954
mercapto: CS(=O)(=O)c1ccc(S)cc1 | CS(=O)(=O)c1[c]cc(S)cc1 + [H] | 4.963
methylsulfonyl: CS(=O)(=O)c1ccc(S(C)(=O)=O)cc1 | CS(=O)(=O)c1[c]cc(S(C)(=O)=O)cc1 + [H] | 4.978
methylthio: CSc1ccc(S(C)(=O)=O)cc1 | CSc1c[c]c(S(C)(=O)=O)cc1 + [H] | 4.955
dimethoxyphosphoryloxy: COP(=O)(OC)Oc1ccc(S(C)(=O)=O)cc1 | COP(=O)(OC)Oc1c[c]c(S(C)(=O)=O)cc1 + [H] | 4.961
propynyl: CC#Cc1ccc(S(C)(=O)=O)cc1 | CC#Cc1c[c]c(S(C)(=O)=O)cc1 + [H] | 4.964
dimethoxyphosphoryl: COP(=O)(OC)c1ccc(S(C)(=O)=O)cc1 | COP(=O)(OC)c1c[c]c(S(C)(=O)=O)cc1 + [H] | 4.965
4-pyridyl: CS(=O)(=O)c1ccc(-c2ccncc2)cc1 | CS(=O)(=O)c1[c]cc(-c2ccncc2)cc1 + [H] | 4.964
nitro: CS(=O)(=O)c1ccc([N+](=O)[O-])cc1 | CS(=O)(=O)c1[c]cc([N+](=O)[O-])cc1 + [H] | 4.992
tert-butyl: CC(C)(C)c1ccc(S(C)(=O)=O)cc1 | CC(C)(C)c1c[c]c(S(C)(=O)=O)cc1 + [H] | 4.947
acetoxy: CC(=O)Oc1ccc(S(C)(=O)=O)cc1 | CC(=O)Oc1c[c]c(S(C)(=O)=O)cc1 + [H] | 4.970

chloro: ClCCCCCl | Cl[CH]CCCCl + [H] | 4.225
dimethylamino: CN(C)CCCCCl | CN(C)[CH]CCCCl + [H] | 4.003
cyano: N#CCCCCCl | N#C[CH]CCCCl + [H] | 4.023
acetyl: CC(=O)CCCCCl | CC(=O)[CH]CCCCl + [H] | 3.979
methylsulfonyl: CS(=O)(=O)CCCCCl | CS(=O)(=O)[CH]CCCCl + [H] | 4.338
nitro: O=[N+]([O-])CCCCCl | O=[N+]([O-])[CH]CCCCl + [H] | 4.204
dimethoxyphosphoryloxy: COP(=O)(OC)OCCCCCl | COP(=O)(OC)O[CH]CCCCl + [H] | 4.294
mercapto: SCCCCCl | S[CH]CCCCl + [H] | 4.073
hydroxymethyl: OCCCCCCl | OC[CH]CCCCl + [H] | 4.328
aminomethyl: NCCCCCCl | NC[CH]CCCCl + [H] | 4.296
hydroxy: OCCCCCl | O[CH]CCCCl + [H] | 4.085
isopropyl: CC(C)CCCCCl | CC(C)[CH]CCCCl + [H] | 4.282

bromo: CC(Br)CCC(=O)O | C[C](Br)CCC(=O)O + [H] | 4.249
amino: CC(N)CCC(=O)O | C[C](N)CCC(=O)O + [H] | 3.945
phenyl: CC(CCC(=O)O)c1ccccc1 | C[C](CCC(=O)O)c1ccccc1 + [H] | 3.824
cyclopropyl: CC(CCC(=O)O)C1CC1 | C[C](CCC(=O)O)C1CC1 + [H] | 4.212
nitro: CC(CCC(=O)O)[N+](=O)[O-] | C[C](CCC(=O)O)[N+](=O)[O-] + [H] | 4.054
isopropyl: CC(C)C(C)CCC(=O)O | C[C](CCC(=O)O)C(C)C + [H] | 4.191
methyl: CC(C)CCC(=O)O | C[C](C)CCC(=O)O + [H] | 4.208
acetoxy: CC(=O)OC(C)CCC(=O)O | C[C](CCC(=O)O)OC(C)=O + [H] | 4.333
sulfooxy: CC(CCC(=O)O)OS(=O)(=O)O | C[C](CCC(=O)O)OS(=O)(=O)O + [H] | 4.322
H: CCCCC(=O)O | C[CH]CCC(=O)O + [H] | 4.287
peroxycarboxy: CC(CCC(=O)O)C(=O)OO | C[C](CCC(=O)O)C(=O)OO + [H] | 3.935
carboxy: CC(CCC(=O)O)C(=O)O | C[C](CCC(=O)O)C(=O)O + [H] | 3.918